Vibrations (computed, isolated molecules, harmonic)

CC(=O)Cc1ccc(C)[nH]1, C8H11NO

Vibrational wavenumbers, cm⁻¹: 35, 55, 93, 115, 151, 190, 244, 299, 377, 387, 508, 536, 556, 626, 644, 670, 736, 781, 813, 842, 911, 984, 998, 1014, 1031, 1049, 1057, 1067, 1155, 1206, 1258, 1278, 1297, 1319, 1396, 1419, 1441, 1466, 1472, 1482, 1485, 1492, 1514, 1561, 1642, 1764, 3035, 3042, 3052, 3093, 3113, 3120, 3137, 3165, 3241, 3255, 3641
Zero-point energy: 4.792 eV
Entropy at 298.15 K (vibrations below 60 cm^-1 counted as 60): 422.8 J/(mol K)
Rotational constants (GHz): 2.570, 0.836, 0.717

CC(=O)Cc1ccc([C@@H]2CO2)[nH]1, C9H11NO2

Vibrational wavenumbers, cm⁻¹: 29, 38, 70, 82, 136, 154, 160, 254, 314, 377, 420, 449, 508, 556, 580, 635, 662, 690, 742, 783, 814, 842, 849, 888, 911, 980, 1005, 1013, 1040, 1049, 1056, 1101, 1153, 1156, 1174, 1200, 1255, 1262, 1282, 1295, 1326, 1395, 1402, 1457, 1469, 1477, 1484, 1487, 1525, 1566, 1640, 1768, 3040, 3053, 3109, 3110, 3121, 3155, 3165, 3207, 3243, 3258, 3634
Zero-point energy: 5.087 eV
Entropy at 298.15 K (vibrations below 60 cm^-1 counted as 60): 451.6 J/(mol K)
Rotational constants (GHz): 1.573, 0.602, 0.488

CC(=O)Cc1ccc(CC#N)[nH]1, C9H10N2O

Vibrational wavenumbers, cm⁻¹: 21, 37, 64, 90, 122, 145, 217, 258, 303, 332, 353, 374, 465, 474, 571, 583, 624, 664, 721, 766, 791, 817, 846, 878, 930, 935, 982, 1010, 1020, 1051, 1058, 1183, 1201, 1223, 1226, 1289, 1291, 1343, 1363, 1401, 1451, 1462, 1470, 1473, 1486, 1486, 1555, 1636, 1771, 2298, 2998, 3043, 3047, 3097, 3113, 3115, 3167, 3243, 3257, 3627
Zero-point energy: 4.762 eV
Entropy at 298.15 K (vibrations below 60 cm^-1 counted as 60): 456.4 J/(mol K)
Rotational constants (GHz): 1.601, 0.544, 0.433